# Calculated bond dissociation enthalpies of C=Cc1coc(C=O)n1 (isolated molecules, 298.15 K, ±2 kJ/mol)

| bond | radicals formed | bond dissociation enthalpy (kJ/mol) |
| --- | --- | --- |
| C-H | C=Cc1coc([C]=O)n1 + [H] | 390.0 |
| C-C | C=Cc1co[c]n1 + [CH]=O | 427.5 |
| C-H | C=[C]c1coc(C=O)n1 + [H] | 462.6 |
| C-H | [CH]=Cc1coc(C=O)n1 + [H] | 472.7 |
| C-H | C=Cc1[c]oc(C=O)n1 + [H] | 507.5 |
| C-C | [CH]=C + O=Cc1n[c]co1 | 521.0 |